Bond dissociation enthalpies, computed (isolated molecules, 298.15 K, ±1.9 kJ/mol)

**C=CC=NCOC**

| bond | radicals formed | bond dissociation enthalpy (kJ/mol) |
| --- | --- | --- |
| C-O | [CH2]N=CC=C + methoxy radical (C[O]) | 296.4 |
| C-H | C=CC=N[CH]OC + hydrogen atom ([H]) | 298.9 |
| C-N | C=CC=[N] + [CH2]OC | 317.3 |
| C-O | C=CC=NC[O] + methyl radical ([CH3]) | 345.1 |
| C-H | [CH2]OCN=CC=C + hydrogen atom ([H]) | 401.2 |
| C-H | C=C[C]=NCOC + hydrogen atom ([H]) | 413.9 |
| C-C | vinyl radical ([CH]=C) + [CH]=NCOC | 439.0 |
| C-H | C=[C]C=NCOC + hydrogen atom ([H]) | 442.2 |
| C-H | [CH]=CC=NCOC + hydrogen atom ([H]) | 467.8 |

**N#CCC=NCCN**

| bond | radicals formed | bond dissociation enthalpy (kJ/mol) |
| --- | --- | --- |
| C-C | [CH2]N=CCC#N + [CH2]N | 302.4 |
| C-N | [N]=CCC#N + [CH2]CN | 330.5 |
| C-C | [CH2]C#N + [CH]=NCCN | 344.4 |
| C-H | N#C[CH]C=NCCN + hydrogen atom ([H]) | 355.9 |
| C-H | N#CCC=N[CH]CN + hydrogen atom ([H]) | 365.2 |
| C-N | [CH2]CN=CCC#N + amino radical ([NH2]) | 365.2 |
| C-H | N#CCC=NC[CH]N + hydrogen atom ([H]) | 388.6 |
| C-H | N#CC[C]=NCCN + hydrogen atom ([H]) | 415.0 |
| N-H | N#CCC=NCC[NH] + hydrogen atom ([H]) | 420.6 |
| C-C | [C]#N + [CH2]C=NCCN | 451.8 |

**CC(=O)OC(C)CN**

| bond | radicals formed | bond dissociation enthalpy (kJ/mol) |
| --- | --- | --- |
| C-C | C[CH]OC(C)=O + [CH2]N | 345.2 |
| C-N | [CH2]C(C)OC(C)=O + amino radical ([NH2]) | 365.3 |
| C-H | CC(=O)OC(C)[CH]N + hydrogen atom ([H]) | 378.1 |
| C-O | CC([O])=O + C[CH]CN | 382.5 |
| C-C | CC(=O)O[CH]CN + methyl radical ([CH3]) | 383.6 |
| C-C | methyl radical ([CH3]) + CC(CN)O[C]=O | 391.7 |
| C-H | [CH2]C(=O)OC(C)CN + hydrogen atom ([H]) | 412.0 |
| C-H | C[C](CN)OC(C)=O + hydrogen atom ([H]) | 418.1 |
| C-O | acetyl radical (C[C]=O) + CC([O])CN | 419.4 |
| N-H | CC(=O)OC(C)C[NH] + hydrogen atom ([H]) | 422.6 |
| C-H | [CH2]C(CN)OC(C)=O + hydrogen atom ([H]) | 433.5 |

**CSC1CCOCC1**

| bond | radicals formed | bond dissociation enthalpy (kJ/mol) |
| --- | --- | --- |
| C-S | C[S] + [CH]1CCOCC1 | 303.4 |
| C-S | methyl radical ([CH3]) + [S]C1CCOCC1 | 308.4 |
| C-H | CS[C]1CCOCC1 + hydrogen atom ([H]) | 387.0 |
| C-H | [CH2]SC1CCOCC1 + hydrogen atom ([H]) | 394.1 |
| C-H | CSC1C[CH]OCC1 + hydrogen atom ([H]) | 407.8 |
| C-H | CSC1[CH]COCC1 + hydrogen atom ([H]) | 421.4 |

**NC1CC(CO)OC1=O**

| bond | radicals formed | bond dissociation enthalpy (kJ/mol) |
| --- | --- | --- |
| C-H | N[C]1CC(CO)OC1=O + hydrogen atom ([H]) | 337.1 |
| C-N | amino radical ([NH2]) + O=C1[CH]CC(CO)O1 | 340.3 |
| C-C | NC1C[CH]OC1=O + [CH2]O | 367.7 |
| C-H | NC1CC([CH]O)OC1=O + hydrogen atom ([H]) | 400.6 |
| C-O | [CH2]C1CC(N)C(=O)O1 + hydroxyl radical ([OH]) | 403.2 |
| C-H | NC1C[C](CO)OC1=O + hydrogen atom ([H]) | 407.5 |
| C-H | NC1[CH]C(CO)OC1=O + hydrogen atom ([H]) | 420.9 |
| N-H | [NH]C1CC(CO)OC1=O + hydrogen atom ([H]) | 423.0 |
| O-H | NC1CC(C[O])OC1=O + hydrogen atom ([H]) | 450.0 |

**CC#CC1OC1C(C)C**

| bond | radicals formed | bond dissociation enthalpy (kJ/mol) |
| --- | --- | --- |
| C-C | CC#CC1OC1[CH]C + methyl radical ([CH3]) | 365.5 |
| C-H | [CH2]C#CC1OC1C(C)C + hydrogen atom ([H]) | 378.8 |
| C-H | CC#CC1OC1[C](C)C + hydrogen atom ([H]) | 397.7 |
| C-C | CC#CC1[CH]O1 + isopropyl radical (C[CH]C) | 399.0 |
| C-H | CC#C[C]1OC1C(C)C + hydrogen atom ([H]) | 405.6 |
| C-H | [CH2]C(C)C1OC1C#CC + hydrogen atom ([H]) | 426.5 |
| C-H | CC#CC1O[C]1C(C)C + hydrogen atom ([H]) | 427.3 |
| C-C | methyl radical ([CH3]) + [C]#CC1OC1C(C)C | 526.1 |
| C-C | [C]#CC + CC(C)C1[CH]O1 | 538.4 |

**Cc1ncc(Cl)cn1**

| bond | radicals formed | bond dissociation enthalpy (kJ/mol) |
| --- | --- | --- |
| C-H | [CH2]c1ncc(Cl)cn1 + hydrogen atom ([H]) | 385.3 |
| C-Cl | Cc1nc[c]cn1 + chlorine atom ([Cl]) | 405.6 |
| C-C | methyl radical ([CH3]) + Clc1cn[c]nc1 | 434.0 |
| C-H | Cc1n[c]c(Cl)cn1 + hydrogen atom ([H]) | 449.2 |

**C#CCOCC=O**

| bond | radicals formed | bond dissociation enthalpy (kJ/mol) |
| --- | --- | --- |
| C-O | C#C[CH2] + [O]CC=O | 302.0 |
| C-O | C#CC[O] + [CH2]C=O | 324.9 |
| C-C | C#CCO[CH2] + formyl radical ([CH]=O) | 330.3 |
| C-H | C#CCO[CH]C=O + hydrogen atom ([H]) | 349.6 |
| C-H | C#C[CH]OCC=O + hydrogen atom ([H]) | 354.5 |
| C-H | C#CCOC[C]=O + hydrogen atom ([H]) | 370.4 |
| C-C | [C]#C + [CH2]OCC=O | 500.2 |
| C-H | [C]#CCOCC=O + hydrogen atom ([H]) | 556.2 |